Proton affinities (computed, gas phase, 298.15 K, from a machine-learned potential, ±1.8 kJ/mol):

OC1CCCCCCC1:

| ion formed | atom | proton affinity (kJ/mol) |
| --- | --- | --- |
| [OH2+]C1CCCCCCC1 | O | 817 |

OC1CCCN1:

| ion formed | atom | proton affinity (kJ/mol) |
| --- | --- | --- |
| OC1CCC[NH2+]1 | N | 932 |

OC1CCCNC1:

| ion formed | atom | proton affinity (kJ/mol) |
| --- | --- | --- |
| OC1CCC[NH2+]C1 | N | 957 |

OC1CCCOC1:

| ion formed | atom | proton affinity (kJ/mol) |
| --- | --- | --- |
| OC1CCC[OH+]C1 | O | 818 |
| [OH2+]C1CCCOC1 | O | 811 |

OC1CCCS1:

| ion formed | atom | proton affinity (kJ/mol) |
| --- | --- | --- |
| OC1CCC[SH+]1 | S | 841 |

OC1CCCSCC1:

| ion formed | atom | proton affinity (kJ/mol) |
| --- | --- | --- |
| OC1CCC[SH+]CC1 | S | 868 |
| [OH2+]C1CCCSCC1 | O | 862 |

OC1CCNN1:

| ion formed | atom | proton affinity (kJ/mol) |
| --- | --- | --- |
| OC1CC[NH2+]N1 | N | 919 |
| OC1CCN[NH2+]1 | N | 902 |

OC1CCSC1NCc1cnn[nH]1:

| ion formed | atom | proton affinity (kJ/mol) |
| --- | --- | --- |
| OC1CCSC1NCc1c[nH+]n[nH]1 | N | 942 |
| OC1CCSC1NCc1cn[nH+][nH]1 | N | 922 |
| OC1CCSC1[NH2+]Cc1cnn[nH]1 | N | 915 |

OC1CNCSC1:

| ion formed | atom | proton affinity (kJ/mol) |
| --- | --- | --- |
| OC1C[NH2+]CSC1 | N | 922 |
| OC1CNC[SH+]C1 | S | 847 |
| [OH2+]C1CNCSC1 | O | 822 |

OC1COC(O)C1(F)Cl:

| ion formed | atom | proton affinity (kJ/mol) |
| --- | --- | --- |
| OC1COC([OH2+])C1(F)Cl | O | 798 |
| OC1OCC([OH2+])C1(F)Cl | O | 789 |
| OC1C[OH+]C(O)C1(F)Cl | O | 784 |

OC1COCSC1:

| ion formed | atom | proton affinity (kJ/mol) |
| --- | --- | --- |
| OC1COC[SH+]C1 | S | 836 |
| OC1C[OH+]CSC1 | O | 808 |
| [OH2+]C1COCSC1 | O | 807 |